Calculated positions (Å), a relaxed molecule. Atoms in the order of the SMILES, hydrogens last

COC(=O)C(=C=O)CB(O)O

Angles: C1–O2–C3 115°, O2–C3–O4 123°, O2–C3–C5 113°, O4–C3–C5 124°, C3–C5–C6 117°, C3–C5–C8 122°, C6–C5–C8 121°, C5–C6–O7 178°, C5–C8–B9 115°, C8–B9–O10 117°, C8–B9–O11 123°, O10–B9–O11 119°

C1: at (-2.915, 1.282, 0.488)
O2: at (-1.715, 1.264, -0.296)
C3: at (-0.912, 0.214, -0.074)
O4: at (-1.182, -0.670, 0.716)
C5: at (0.300, 0.248, -0.876)
C6: at (0.478, 1.310, -1.652)
O7: at (0.663, 2.223, -2.333)
C8: at (1.298, -0.894, -0.875)
B9: at (2.007, -1.150, 0.525)
O10: at (3.369, -1.208, 0.535)
O11: at (1.327, -1.334, 1.682)
H12: at (-3.422, 2.199, 0.215)
H13: at (-2.673, 1.275, 1.547)
H14: at (-3.530, 0.417, 0.253)
H15: at (2.060, -0.707, -1.631)
H16: at (0.769, -1.802, -1.180)
H17: at (3.703, -1.395, 1.415)
H18: at (0.371, -1.271, 1.544)